## Bonds broken and formed (calculated, isolated molecules, 298.15 K, bond dissociation enthalpies in kcal/mol, ±0.5 kcal/mol)

CS(=O)(=O)CC(=N)O + hydrogen sulfide (S) → CS(=O)(=O)CC(=N)S + water (O)
Broken: C-O in CS(=O)(=O)CC(=N)O 109.0, S-H in hydrogen sulfide (S) 90.9
Formed: C-S in CS(=O)(=O)CC(=N)S 77.7, O-H in water (O) 118.6
ΔH = 199.9 - 196.3 = 3.6 kcal/mol